## Bond dissociation enthalpy by substituent, computed (gas phase, 298.15 K, ±0.5 kcal/mol)

{"substituent": "vinyl", "molecule": "C=CCC(=O)NCCO", "product": "C=CCC(=O)N[CH]CO + [H]", "bond_dissociation_enthalpy_kcal_per_mol": 93.8}
{"substituent": "acetyl", "molecule": "CC(=O)CC(=O)NCCO", "product": "CC(=O)CC(=O)N[CH]CO + [H]", "bond_dissociation_enthalpy_kcal_per_mol": 93.7}
{"substituent": "acetamido", "molecule": "CC(=O)NCC(=O)NCCO", "product": "CC(=O)NCC(=O)N[CH]CO + [H]", "bond_dissociation_enthalpy_kcal_per_mol": 95.5}
{"substituent": "methoxycarbonyl", "molecule": "COC(=O)CC(=O)NCCO", "product": "COC(=O)CC(=O)N[CH]CO + [H]", "bond_dissociation_enthalpy_kcal_per_mol": 93.8}
{"substituent": "phosphonooxy", "molecule": "O=C(COP(=O)(O)O)NCCO", "product": "O=C(COP(=O)(O)O)N[CH]CO + [H]", "bond_dissociation_enthalpy_kcal_per_mol": 93.5}
{"substituent": "dimethylamino", "molecule": "CN(C)CC(=O)NCCO", "product": "CN(C)CC(=O)N[CH]CO + [H]", "bond_dissociation_enthalpy_kcal_per_mol": 95.7}
{"substituent": "mercapto", "molecule": "O=C(CS)NCCO", "product": "O=C(CS)N[CH]CO + [H]", "bond_dissociation_enthalpy_kcal_per_mol": 93.8}
{"substituent": "acetoxy", "molecule": "CC(=O)OCC(=O)NCCO", "product": "CC(=O)OCC(=O)N[CH]CO + [H]", "bond_dissociation_enthalpy_kcal_per_mol": 94.4}
{"substituent": "isopropyl", "molecule": "CC(C)CC(=O)NCCO", "product": "CC(C)CC(=O)N[CH]CO + [H]", "bond_dissociation_enthalpy_kcal_per_mol": 94.0}
{"substituent": "phenyl", "molecule": "O=C(Cc1ccccc1)NCCO", "product": "O=C(Cc1ccccc1)N[CH]CO + [H]", "bond_dissociation_enthalpy_kcal_per_mol": 94.0}
{"substituent": "bromo", "molecule": "O=C(CBr)NCCO", "product": "O=C(CBr)N[CH]CO + [H]", "bond_dissociation_enthalpy_kcal_per_mol": 93.8}
{"substituent": "4-methylphenyl", "molecule": "Cc1ccc(CC(=O)NCCO)cc1", "product": "Cc1ccc(CC(=O)N[CH]CO)cc1 + [H]", "bond_dissociation_enthalpy_kcal_per_mol": 93.9}

{"substituent": "tert-butyl", "molecule": "CC(C)(C)C#CCC(=O)O", "product": "CC(C)(C)C#C[CH]C(=O)O + [H]", "bond_dissociation_enthalpy_kcal_per_mol": 84.3}
{"substituent": "4-pyridyl", "molecule": "O=C(O)CC#Cc1ccncc1", "product": "O=C(O)[CH]C#Cc1ccncc1 + [H]", "bond_dissociation_enthalpy_kcal_per_mol": 83.2}
{"substituent": "4-aminophenyl", "molecule": "Nc1ccc(C#CCC(=O)O)cc1", "product": "Nc1ccc(C#C[CH]C(=O)O)cc1 + [H]", "bond_dissociation_enthalpy_kcal_per_mol": 80.7}
{"substituent": "cyclobutyl", "molecule": "O=C(O)CC#CC1CCC1", "product": "O=C(O)[CH]C#CC1CCC1 + [H]", "bond_dissociation_enthalpy_kcal_per_mol": 83.9}
{"substituent": "H", "molecule": "C#CCC(=O)O", "product": "C#C[CH]C(=O)O + [H]", "bond_dissociation_enthalpy_kcal_per_mol": 85.6}
{"substituent": "2-hydroxyethyl", "molecule": "O=C(O)CC#CCCO", "product": "O=C(O)[CH]C#CCCO + [H]", "bond_dissociation_enthalpy_kcal_per_mol": 84.7}
{"substituent": "fluoromethyl", "molecule": "O=C(O)CC#CCF", "product": "O=C(O)[CH]C#CCF + [H]", "bond_dissociation_enthalpy_kcal_per_mol": 85.3}
{"substituent": "propynyl", "molecule": "CC#CC#CCC(=O)O", "product": "CC#CC#C[CH]C(=O)O + [H]", "bond_dissociation_enthalpy_kcal_per_mol": 82.1}
{"substituent": "chloromethyl", "molecule": "O=C(O)CC#CCCl", "product": "O=C(O)[CH]C#CCCl + [H]", "bond_dissociation_enthalpy_kcal_per_mol": 85.5}